Conformers of NC(=O)[C@@]1([N+](=O)[O-])C[C@](CC(=O)c2nnc[nH]2)([N+](=O)[O-])CN[C@@H]1N, calculated (isolated molecules, atoms numbered as in the SMILES, hydrogens last, ±0.4 kJ/mol)

conformer: shape, energy above the lowest (kJ/mol)
- 1: H25-N1-C2-O3 166°; N1-C2-C4-N5 60°; C2-C4-N5-O6 -69°; C8-C9-C10-C11 -65°; C9-C10-C11-O12 8°; hydrogen bond N1-H···O6 2.10 Å; hydrogen bond N24-H···O19 2.22 Å, 0.00
- 2: H25-N1-C2-O3 -159°; N1-C2-C4-N5 60°; C2-C4-N5-O6 -126°; C8-C9-C10-C11 179°; C9-C10-C11-O12 -73°; C2 on C4 equatorial; N5 on C4 axial; C10 on C9 equatorial; N18 on C9 axial; N24 on C23 equatorial; hydrogen bond N1-H···N24 2.08 Å; hydrogen bond N24-H···O6 2.14 Å, 1.05
- 3: H25-N1-C2-O3 -160°; N1-C2-C4-N5 61°; C2-C4-N5-O6 52°; C8-C9-C10-C11 -165°; C9-C10-C11-O12 102°; C2 on C4 equatorial; N5 on C4 axial; C10 on C9 equatorial; N18 on C9 axial; N24 on C23 equatorial; hydrogen bond N1-H···N24 2.07 Å; hydrogen bond N24-H···O7 2.14 Å, 1.18
- 4: H25-N1-C2-O3 -160°; N1-C2-C4-N5 61°; C2-C4-N5-O6 -127°; C8-C9-C10-C11 63°; C9-C10-C11-O12 5°; C2 on C4 equatorial; N5 on C4 axial; C10 on C9 equatorial; N18 on C9 axial; N24 on C23 equatorial; hydrogen bond N1-H···N24 2.06 Å; hydrogen bond N24-H···O6 2.14 Å, 4.08
- 5: H25-N1-C2-O3 8°; N1-C2-C4-N5 59°; C2-C4-N5-O6 110°; C8-C9-C10-C11 -172°; C9-C10-C11-O12 3°; hydrogen bond N1-H···O7 2.10 Å; hydrogen bond N24-H···O20 2.20 Å, 10.99